# Computed geometry (gas phase, Å, at the energy minimum)

## CCCN(C)c1ccc2cnncc2c1B(O)O, C12H16BN3O2

34
CCCN(C)c1ccc2cnncc2c1B(O)O
C -0.157 -3.852 -0.592
C -0.412 -2.420 -1.042
C 0.884 -1.620 -1.053
N 0.759 -0.201 -1.440
C 0.404 -0.037 -2.844
C -0.017 0.564 -0.507
C -1.362 0.874 -0.823
C -2.150 1.566 0.056
C -1.618 1.959 1.297
C -2.386 2.657 2.264
N -1.942 3.045 3.428
N -0.642 2.774 3.753
C 0.127 2.136 2.905
C -0.281 1.668 1.616
C 0.566 0.974 0.695
B 2.127 0.792 0.926
O 2.669 0.967 2.166
O 2.961 0.495 -0.100
H 0.541 -4.355 -1.261
H -1.079 -4.430 -0.576
H 0.268 -3.873 0.411
H -0.862 -2.424 -2.037
H -1.126 -1.941 -0.370
H 1.598 -2.076 -1.742
H 1.335 -1.655 -0.061
H 1.186 -0.498 -3.446
H -0.549 -0.494 -3.124
H 0.364 1.024 -3.084
H -1.775 0.549 -1.766
H -3.179 1.800 -0.186
H -3.422 2.898 2.051
H 1.135 1.964 3.246
H 3.622 0.847 2.131
H 2.413 0.323 -0.891

Rotational constants (GHz): 0.629, 0.298, 0.251

## CCCN(C)c1ncccc1O, C9H14N2O

26
CCCN(C)c1ncccc1O
C -1.026 1.670 1.949
C -1.376 0.203 1.739
C -0.162 -0.711 1.702
N 0.808 -0.323 0.674
C 2.003 -1.167 0.741
C 0.269 -0.335 -0.648
N -0.550 -1.298 -1.040
C -1.013 -1.249 -2.295
C -0.664 -0.247 -3.190
C 0.193 0.767 -2.777
C 0.667 0.723 -1.477
O 1.492 1.678 -0.993
H -1.926 2.270 2.068
H -0.471 2.071 1.102
H -0.413 1.801 2.841
H -2.018 -0.144 2.551
H -1.949 0.080 0.819
H -0.480 -1.749 1.556
H 0.367 -0.652 2.656
H 2.720 -0.847 -0.014
H 1.761 -2.222 0.572
H 2.459 -1.059 1.724
H -1.686 -2.043 -2.588
H -1.064 -0.255 -4.193
H 0.482 1.577 -3.431
H 1.579 1.461 -0.049

Rotational constants (GHz): 1.320, 0.729, 0.703